Reaction enthalpies from bond strengths, calculated (gas phase, 298.15 K, bond dissociation enthalpies in kJ/mol, from a machine-learned potential, ±2 kJ/mol):

CS(=O)CC(=O)C=CO + [H][H] (hydrogen) -> CS(=O)CC=O + C=CO (vinyl alcohol): ΔH 45.0 kJ/mol
  broken: C-C in CS(=O)CC(=O)C=CO 456.4, H-H in [H][H] (hydrogen) 435.4
  formed: C-H in CS(=O)CC=O 373.5, C-H in C=CO (vinyl alcohol) 473.3